Calculated enthalpies of homolysis (isolated molecules, 298.15 K, machine-learned potential, ±3 kJ/mol)

CC(C)c1ccc2cccc([N+](=O)[O-])c2c1:

{"bond": "C-H", "radicals_formed": "CC(C)c1ccc2cc[c]c([N+](=O)[O-])c2c1 + [H] (hydrogen atom)", "enthalpy_of_homolysis_kj_per_mol": 482}
{"bond": "C-H", "radicals_formed": "CC(C)c1ccc2c[c]cc([N+](=O)[O-])c2c1 + [H] (hydrogen atom)", "enthalpy_of_homolysis_kj_per_mol": 476}
{"bond": "C-H", "radicals_formed": "CC(C)c1ccc2[c]ccc([N+](=O)[O-])c2c1 + [H] (hydrogen atom)", "enthalpy_of_homolysis_kj_per_mol": 475}
{"bond": "C-H", "radicals_formed": "CC(C)c1c[c]c2cccc([N+](=O)[O-])c2c1 + [H] (hydrogen atom)", "enthalpy_of_homolysis_kj_per_mol": 473}
{"bond": "C-H", "radicals_formed": "CC(C)c1[c]cc2cccc([N+](=O)[O-])c2c1 + [H] (hydrogen atom)", "enthalpy_of_homolysis_kj_per_mol": 470}
{"bond": "C-H", "radicals_formed": "CC(C)c1[c]c2c([N+](=O)[O-])cccc2cc1 + [H] (hydrogen atom)", "enthalpy_of_homolysis_kj_per_mol": 468}
{"bond": "C-C", "radicals_formed": "C[CH]C (isopropyl radical) + O=[N+]([O-])c1cccc2cc[c]cc12", "enthalpy_of_homolysis_kj_per_mol": 426}
{"bond": "C-H", "radicals_formed": "[CH2]C(C)c1ccc2cccc([N+](=O)[O-])c2c1 + [H] (hydrogen atom)", "enthalpy_of_homolysis_kj_per_mol": 425}
{"bond": "C-H", "radicals_formed": "C[C](C)c1ccc2cccc([N+](=O)[O-])c2c1 + [H] (hydrogen atom)", "enthalpy_of_homolysis_kj_per_mol": 358}
{"bond": "C-C", "radicals_formed": "[CH3] (methyl radical) + C[CH]c1ccc2cccc([N+](=O)[O-])c2c1", "enthalpy_of_homolysis_kj_per_mol": 316}
{"bond": "C-N", "radicals_formed": "CC(C)c1ccc2ccc[c]c2c1 + O=[N+][O-]", "enthalpy_of_homolysis_kj_per_mol": 296}

CC(C)c1cccc2ccc(Br)cc12:

{"bond": "C-H", "radicals_formed": "CC(C)c1cccc2c[c]c(Br)cc12 + [H] (hydrogen atom)", "enthalpy_of_homolysis_kj_per_mol": 478}
{"bond": "C-H", "radicals_formed": "CC(C)c1cc[c]c2ccc(Br)cc12 + [H] (hydrogen atom)", "enthalpy_of_homolysis_kj_per_mol": 475}
{"bond": "C-H", "radicals_formed": "CC(C)c1cccc2[c]cc(Br)cc12 + [H] (hydrogen atom)", "enthalpy_of_homolysis_kj_per_mol": 473}
{"bond": "C-H", "radicals_formed": "CC(C)c1c[c]cc2ccc(Br)cc12 + [H] (hydrogen atom)", "enthalpy_of_homolysis_kj_per_mol": 471}
{"bond": "C-H", "radicals_formed": "CC(C)c1cccc2ccc(Br)[c]c12 + [H] (hydrogen atom)", "enthalpy_of_homolysis_kj_per_mol": 471}
{"bond": "C-H", "radicals_formed": "CC(C)c1[c]ccc2ccc(Br)cc12 + [H] (hydrogen atom)", "enthalpy_of_homolysis_kj_per_mol": 467}
{"bond": "C-H", "radicals_formed": "[CH2]C(C)c1cccc2ccc(Br)cc12 + [H] (hydrogen atom)", "enthalpy_of_homolysis_kj_per_mol": 426}
{"bond": "C-C", "radicals_formed": "C[CH]C (isopropyl radical) + Brc1ccc2ccc[c]c2c1", "enthalpy_of_homolysis_kj_per_mol": 420}
{"bond": "C-H", "radicals_formed": "C[C](C)c1cccc2ccc(Br)cc12 + [H] (hydrogen atom)", "enthalpy_of_homolysis_kj_per_mol": 372}
{"bond": "C-Br", "radicals_formed": "CC(C)c1cccc2cc[c]cc12 + [Br] (bromine atom)", "enthalpy_of_homolysis_kj_per_mol": 345}
{"bond": "C-C", "radicals_formed": "[CH3] (methyl radical) + C[CH]c1cccc2ccc(Br)cc12", "enthalpy_of_homolysis_kj_per_mol": 314}

CC(C)c1cccc2ccc(C#N)cc12:

{"bond": "C-C", "radicals_formed": "CC(C)c1cccc2cc[c]cc12 + [C]#N", "enthalpy_of_homolysis_kj_per_mol": 561}
{"bond": "C-H", "radicals_formed": "CC(C)c1cccc2c[c]c(C#N)cc12 + [H] (hydrogen atom)", "enthalpy_of_homolysis_kj_per_mol": 480}
{"bond": "C-H", "radicals_formed": "CC(C)c1cc[c]c2ccc(C#N)cc12 + [H] (hydrogen atom)", "enthalpy_of_homolysis_kj_per_mol": 475}
{"bond": "C-H", "radicals_formed": "CC(C)c1cccc2[c]cc(C#N)cc12 + [H] (hydrogen atom)", "enthalpy_of_homolysis_kj_per_mol": 475}
{"bond": "C-H", "radicals_formed": "CC(C)c1cccc2ccc(C#N)[c]c12 + [H] (hydrogen atom)", "enthalpy_of_homolysis_kj_per_mol": 473}
{"bond": "C-H", "radicals_formed": "CC(C)c1c[c]cc2ccc(C#N)cc12 + [H] (hydrogen atom)", "enthalpy_of_homolysis_kj_per_mol": 472}
{"bond": "C-H", "radicals_formed": "CC(C)c1[c]ccc2ccc(C#N)cc12 + [H] (hydrogen atom)", "enthalpy_of_homolysis_kj_per_mol": 468}
{"bond": "C-H", "radicals_formed": "[CH2]C(C)c1cccc2ccc(C#N)cc12 + [H] (hydrogen atom)", "enthalpy_of_homolysis_kj_per_mol": 425}
{"bond": "C-C", "radicals_formed": "C[CH]C (isopropyl radical) + N#Cc1ccc2ccc[c]c2c1", "enthalpy_of_homolysis_kj_per_mol": 421}
{"bond": "C-H", "radicals_formed": "C[C](C)c1cccc2ccc(C#N)cc12 + [H] (hydrogen atom)", "enthalpy_of_homolysis_kj_per_mol": 371}
{"bond": "C-C", "radicals_formed": "[CH3] (methyl radical) + C[CH]c1cccc2ccc(C#N)cc12", "enthalpy_of_homolysis_kj_per_mol": 313}

CC(C)c1cccc2ccc(C(=O)O)cc12:

{"bond": "C-H", "radicals_formed": "CC(C)c1cccc2c[c]c(C(=O)O)cc12 + [H] (hydrogen atom)", "enthalpy_of_homolysis_kj_per_mol": 477}
{"bond": "C-H", "radicals_formed": "CC(C)c1cc[c]c2ccc(C(=O)O)cc12 + [H] (hydrogen atom)", "enthalpy_of_homolysis_kj_per_mol": 475}
{"bond": "C-H", "radicals_formed": "CC(C)c1cccc2[c]cc(C(=O)O)cc12 + [H] (hydrogen atom)", "enthalpy_of_homolysis_kj_per_mol": 474}
{"bond": "C-H", "radicals_formed": "CC(C)c1c[c]cc2ccc(C(=O)O)cc12 + [H] (hydrogen atom)", "enthalpy_of_homolysis_kj_per_mol": 471}
{"bond": "C-H", "radicals_formed": "CC(C)c1cccc2ccc(C(=O)O)[c]c12 + [H] (hydrogen atom)", "enthalpy_of_homolysis_kj_per_mol": 470}
{"bond": "C-H", "radicals_formed": "CC(C)c1[c]ccc2ccc(C(=O)O)cc12 + [H] (hydrogen atom)", "enthalpy_of_homolysis_kj_per_mol": 467}
{"bond": "O-H", "radicals_formed": "CC(C)c1cccc2ccc(C([O])=O)cc12 + [H] (hydrogen atom)", "enthalpy_of_homolysis_kj_per_mol": 457}
{"bond": "C-O", "radicals_formed": "CC(C)c1cccc2ccc([C]=O)cc12 + [OH] (hydroxyl radical)", "enthalpy_of_homolysis_kj_per_mol": 457}
{"bond": "C-C", "radicals_formed": "CC(C)c1cccc2cc[c]cc12 + O=[C]O", "enthalpy_of_homolysis_kj_per_mol": 449}
{"bond": "C-H", "radicals_formed": "[CH2]C(C)c1cccc2ccc(C(=O)O)cc12 + [H] (hydrogen atom)", "enthalpy_of_homolysis_kj_per_mol": 425}
{"bond": "C-C", "radicals_formed": "C[CH]C (isopropyl radical) + O=C(O)c1ccc2ccc[c]c2c1", "enthalpy_of_homolysis_kj_per_mol": 420}
{"bond": "C-H", "radicals_formed": "C[C](C)c1cccc2ccc(C(=O)O)cc12 + [H] (hydrogen atom)", "enthalpy_of_homolysis_kj_per_mol": 370}
{"bond": "C-C", "radicals_formed": "[CH3] (methyl radical) + C[CH]c1cccc2ccc(C(=O)O)cc12", "enthalpy_of_homolysis_kj_per_mol": 313}

CC(C)c1cccc2ccc(C(C)(C)C)cc12:

{"bond": "C-H", "radicals_formed": "CC(C)c1cc[c]c2ccc(C(C)(C)C)cc12 + [H] (hydrogen atom)", "enthalpy_of_homolysis_kj_per_mol": 473}
{"bond": "C-H", "radicals_formed": "CC(C)c1cccc2[c]cc(C(C)(C)C)cc12 + [H] (hydrogen atom)", "enthalpy_of_homolysis_kj_per_mol": 471}
{"bond": "C-H", "radicals_formed": "CC(C)c1c[c]cc2ccc(C(C)(C)C)cc12 + [H] (hydrogen atom)", "enthalpy_of_homolysis_kj_per_mol": 471}
{"bond": "C-H", "radicals_formed": "CC(C)c1cccc2c[c]c(C(C)(C)C)cc12 + [H] (hydrogen atom)", "enthalpy_of_homolysis_kj_per_mol": 466}
{"bond": "C-H", "radicals_formed": "CC(C)c1[c]ccc2ccc(C(C)(C)C)cc12 + [H] (hydrogen atom)", "enthalpy_of_homolysis_kj_per_mol": 466}
{"bond": "C-H", "radicals_formed": "CC(C)c1cccc2ccc(C(C)(C)C)[c]c12 + [H] (hydrogen atom)", "enthalpy_of_homolysis_kj_per_mol": 459}
{"bond": "C-H", "radicals_formed": "[CH2]C(C)(C)c1ccc2cccc(C(C)C)c2c1 + [H] (hydrogen atom)", "enthalpy_of_homolysis_kj_per_mol": 427}
{"bond": "C-H", "radicals_formed": "[CH2]C(C)c1cccc2ccc(C(C)(C)C)cc12 + [H] (hydrogen atom)", "enthalpy_of_homolysis_kj_per_mol": 424}
{"bond": "C-C", "radicals_formed": "C[CH]C (isopropyl radical) + CC(C)(C)c1ccc2ccc[c]c2c1", "enthalpy_of_homolysis_kj_per_mol": 417}
{"bond": "C-C", "radicals_formed": "CC(C)c1cccc2cc[c]cc12 + C[C](C)C (tert-butyl radical)", "enthalpy_of_homolysis_kj_per_mol": 414}
{"bond": "C-H", "radicals_formed": "C[C](C)c1cccc2ccc(C(C)(C)C)cc12 + [H] (hydrogen atom)", "enthalpy_of_homolysis_kj_per_mol": 372}
{"bond": "C-C", "radicals_formed": "C[C](C)c1ccc2cccc(C(C)C)c2c1 + [CH3] (methyl radical)", "enthalpy_of_homolysis_kj_per_mol": 315}
{"bond": "C-C", "radicals_formed": "[CH3] (methyl radical) + C[CH]c1cccc2ccc(C(C)(C)C)cc12", "enthalpy_of_homolysis_kj_per_mol": 314}

CC(C)c1cccc2ccc(C=O)cc12:

{"bond": "C-H", "radicals_formed": "CC(C)c1cccc2c[c]c(C=O)cc12 + [H] (hydrogen atom)", "enthalpy_of_homolysis_kj_per_mol": 478}
{"bond": "C-H", "radicals_formed": "CC(C)c1cc[c]c2ccc(C=O)cc12 + [H] (hydrogen atom)", "enthalpy_of_homolysis_kj_per_mol": 475}
{"bond": "C-H", "radicals_formed": "CC(C)c1cccc2[c]cc(C=O)cc12 + [H] (hydrogen atom)", "enthalpy_of_homolysis_kj_per_mol": 473}
{"bond": "C-H", "radicals_formed": "CC(C)c1c[c]cc2ccc(C=O)cc12 + [H] (hydrogen atom)", "enthalpy_of_homolysis_kj_per_mol": 471}
{"bond": "C-H", "radicals_formed": "CC(C)c1cccc2ccc(C=O)[c]c12 + [H] (hydrogen atom)", "enthalpy_of_homolysis_kj_per_mol": 469}
{"bond": "C-H", "radicals_formed": "CC(C)c1[c]ccc2ccc(C=O)cc12 + [H] (hydrogen atom)", "enthalpy_of_homolysis_kj_per_mol": 467}
{"bond": "C-H", "radicals_formed": "[CH2]C(C)c1cccc2ccc(C=O)cc12 + [H] (hydrogen atom)", "enthalpy_of_homolysis_kj_per_mol": 425}
{"bond": "C-C", "radicals_formed": "C[CH]C (isopropyl radical) + O=Cc1ccc2ccc[c]c2c1", "enthalpy_of_homolysis_kj_per_mol": 420}
{"bond": "C-C", "radicals_formed": "CC(C)c1cccc2cc[c]cc12 + [CH]=O (formyl radical)", "enthalpy_of_homolysis_kj_per_mol": 418}
{"bond": "C-H", "radicals_formed": "CC(C)c1cccc2ccc([C]=O)cc12 + [H] (hydrogen atom)", "enthalpy_of_homolysis_kj_per_mol": 381}
{"bond": "C-H", "radicals_formed": "C[C](C)c1cccc2ccc(C=O)cc12 + [H] (hydrogen atom)", "enthalpy_of_homolysis_kj_per_mol": 371}
{"bond": "C-C", "radicals_formed": "[CH3] (methyl radical) + C[CH]c1cccc2ccc(C=O)cc12", "enthalpy_of_homolysis_kj_per_mol": 313}